**Calculated conformers (isolated molecules, atoms numbered as in the SMILES, hydrogens last, from a machine-learned potential, ±0.4 kJ/mol)**

**CCc1cncc(N(C)[C@@]23NCC[C@H]2CSC[C@@H]3/C=N\O)c1**

| conformer | shape | energy above the lowest (kJ/mol) |
| --- | --- | --- |
| 1 | C1-C2-C3-C4 -103°; C6-C7-N8-C9 90°; C7-N8-C10-N11 76°; C17-C18-C19-N20 146°; C19-N20-O21-H45 -176°; N8 on C10 axial; N11 on C10 equatorial; C13 on C14 equatorial; C19 on C18 axial; hydrogen bond N11-H···O21 2.12 Å | 0.0 |
| 2 | C1-C2-C3-C4 108°; C6-C7-N8-C9 106°; C7-N8-C10-N11 35°; C17-C18-C19-N20 108°; C19-N20-O21-H45 -178° | 15.3 |
| 3 | C1-C2-C3-C4 97°; C6-C7-N8-C9 -154°; C7-N8-C10-N11 28°; C17-C18-C19-N20 143°; C19-N20-O21-H45 -178°; N8 on C10 axial; N11 on C10 equatorial; C13 on C14 equatorial; C19 on C18 axial | 20.9 |
| 4 | C1-C2-C3-C4 -88°; C6-C7-N8-C9 -15°; C7-N8-C10-N11 70°; C17-C18-C19-N20 81°; C19-N20-O21-H45 179° | 27.2 |
| 5 | C1-C2-C3-C4 108°; C6-C7-N8-C9 46°; C7-N8-C10-N11 -174°; C17-C18-C19-N20 119°; C19-N20-O21-H45 -178° | 28.7 |

**CCc1cncc(Oc2cn[nH]n2)n1**

| conformer | shape | energy above the lowest (kJ/mol) |
| --- | --- | --- |
| 1 | C1-C2-C3-C4 113°; C6-C7-O8-C9 -180°; C7-O8-C9-C10 -11° | 0.0 |
| 2 | C1-C2-C3-C4 -116°; C6-C7-O8-C9 178°; C7-O8-C9-C10 12° | 0.0 |
| 3 | C1-C2-C3-C4 108°; C6-C7-O8-C9 175°; C7-O8-C9-C10 16° | 0.3 |
| 4 | C1-C2-C3-C4 -113°; C6-C7-O8-C9 -179°; C7-O8-C9-C10 42° | 0.5 |
| 5 | C1-C2-C3-C4 179°; C6-C7-O8-C9 -180°; C7-O8-C9-C10 1° | 4.0 |

**CCc1cnn(C(=O)N[C@@H]2SCO[C@@]34NCCC[C@@H]3CC[C@H]24)c1**

| conformer | shape | energy above the lowest (kJ/mol) |
| --- | --- | --- |
| 1 | C1-C2-C3-C4 69°; N5-N6-C7-O8 -179°; N6-C7-N9-C10 172°; C7-N9-C10-S11 -92°; N9 on C10 axial; N15 on C14 axial; C19 on C14 equatorial; C21 on C22 equatorial; O13 on C14 axial; C22 on C14 equatorial; C20 on C19 axial; hydrogen bond N9-H···N15 2.17 Å | 0.0 |
| 2 | C1-C2-C3-C4 68°; N5-N6-C7-O8 180°; N6-C7-N9-C10 179°; C7-N9-C10-S11 -93° | 11.2 |
| 3 | C1-C2-C3-C4 -73°; N5-N6-C7-O8 179°; N6-C7-N9-C10 176°; C7-N9-C10-S11 -90° | 11.2 |
| 4 | C1-C2-C3-C4 65°; N5-N6-C7-O8 179°; N6-C7-N9-C10 177°; C7-N9-C10-S11 -88° | 11.3 |
| 5 | C1-C2-C3-C4 -69°; N5-N6-C7-O8 -178°; N6-C7-N9-C10 -175°; C7-N9-C10-S11 -75° | 25.9 |

**CCc1cnn(C(N)=O)n1**

| conformer | shape | energy above the lowest (kJ/mol) |
| --- | --- | --- |
| 1 | C1-C2-C3-C4 90°; N5-N6-C7-N8 1°; N6-C7-N8-H17 -178° | 0.0 |
| 2 | C1-C2-C3-C4 90°; N5-N6-C7-N8 180°; N6-C7-N8-H17 -180° | 0.5 |
| 3 | C1-C2-C3-C4 139°; N5-N6-C7-N8 -179°; N6-C7-N8-H17 -1° | 1.3 |

**CCc1cnn(CO)c1**

| conformer | shape | energy above the lowest (kJ/mol) |
| --- | --- | --- |
| 1 | C1-C2-C3-C4 -74°; N5-N6-C7-O8 -80°; N6-C7-O8-H18 64° | 0.0 |
| 2 | C1-C2-C3-C4 -123°; N5-N6-C7-O8 -81°; N6-C7-O8-H18 63° | 1.2 |
| 3 | C1-C2-C3-C4 -23°; N5-N6-C7-O8 -80°; N6-C7-O8-H18 63° | 2.1 |

**CCc1cnnc(B(O)O)c1C**

| conformer | shape | energy above the lowest (kJ/mol) |
| --- | --- | --- |
| 1 | C1-C2-C3-C4 101°; N6-C7-B8-O9 0°; C7-B8-O9-H19 0°; C7-B8-O10-H20 180°; hydrogen bond O9-H···N6 2.10 Å | 0.0 |
| 2 | C1-C2-C3-C4 -90°; N6-C7-B8-O9 1°; C7-B8-O9-H19 0°; C7-B8-O10-H20 179°; hydrogen bond O9-H···N6 2.07 Å | 0.4 |
| 3 | C1-C2-C3-C4 90°; N6-C7-B8-O9 178°; C7-B8-O9-H19 -179°; C7-B8-O10-H20 0°; hydrogen bond O10-H···N6 2.08 Å | 0.5 |
| 4 | C1-C2-C3-C4 -92°; N6-C7-B8-O9 44°; C7-B8-O9-H19 -176°; C7-B8-O10-H20 179° | 43.9 |